**Calculated conformers of CS(=O)(=O)[C@H]1CCCC[C@@H]2C[C@H]21 (isolated molecules, atoms numbered as in the SMILES, hydrogens last, ±0.1 kcal/mol)**

conformer: shape | relative energy (kcal/mol)
1: C1-S2-C5-C6 171° | 0.00
2: C1-S2-C5-C6 57° | 1.16
3: C1-S2-C5-C6 -63° | 3.53
4: C1-S2-C5-C6 177° | 7.99